**Bonds broken and formed, computed (gas phase, 298.15 K, bond dissociation enthalpies in kJ/mol, ±2 kJ/mol)**

CCC(Cc1ccccc1)(OC)OC + [H][H] -> CC + COC(Cc1ccccc1)OC; broken C-C in CCC(Cc1ccccc1)(OC)OC 364.1, H-H in [H][H] 435.4; formed C-H in CC 422.8, C-H in COC(Cc1ccccc1)OC 402.6; ΔH 799.5 - 825.4 = -25.9 kJ/mol

CCC(Cc1cccs1)(OC)OC + ClCl -> Clc1cccs1 + CCC(CCl)(OC)OC; broken C-C in CCC(Cc1cccs1)(OC)OC 459.0, Cl-Cl in ClCl 242.0; formed C-Cl in Clc1cccs1 409.4, C-Cl in CCC(CCl)(OC)OC 355.7; ΔH 701.0 - 765.1 = -64.1 kJ/mol

CCCC(OC)OC + Br -> COC(CBr)OC + CC; broken C-C in CCCC(OC)OC 376.1, Br-H in Br 364.7; formed C-Br in COC(CBr)OC 295.8, C-H in CC 422.8; ΔH 740.8 - 718.6 = 22.2 kJ/mol

COC(=O)C(C)(OC)OC + Cl -> COC(=O)C(CCl)(OC)OC + [H][H]; broken C-H in COC(=O)C(C)(OC)OC 430.5, Cl-H in Cl 431.1; formed C-Cl in COC(=O)C(CCl)(OC)OC 351.3, H-H in [H][H] 435.4; ΔH 861.6 - 786.7 = 74.9 kJ/mol